Vibrations (computed, gas phase, harmonic):

**C[C@H]1NCC[C@@H]2C(NN)(NN)CS[C@]12C(F)F, C9H19F2N5S**

Frequencies (harmonic, cm-1): 61, 70, 83, 121, 140, 148, 170, 186, 197, 220, 235, 248, 284, 295, 319, 327, 337, 358, 375, 388, 417, 438, 471, 510, 529, 536, 551, 622, 642, 675, 714, 729, 776, 791, 831, 839, 880, 897, 907, 916, 947, 955, 970, 1026, 1038, 1066, 1079, 1092, 1108, 1120, 1133, 1147, 1155, 1170, 1173, 1181, 1193, 1223, 1243, 1278, 1289, 1302, 1313, 1328, 1349, 1361, 1383, 1387, 1392, 1406, 1410, 1419, 1428, 1478, 1483, 1487, 1490, 1504, 1511, 1516, 1530, 1673, 1685, 2974, 3019, 3030, 3044, 3066, 3075, 3081, 3086, 3115, 3118, 3136, 3142, 3457, 3462, 3508, 3522, 3528, 3573, 3584
Zero-point energy: 193.2 kcal/mol
Entropy at 298.15 K (vibrations below 60 cm^-1 counted as 60): 536.5 J/(mol K)
Rotational constants (GHz): 0.594, 0.378, 0.345

**C[C@H]1NCC[C@H]2C[C@H](Sc3cccc(N(C)C)c3)[C@H]3CCCS[C@@]213, C20H30N2S2**

Frequencies (harmonic, cm-1): 15, 22, 31, 62, 83, 98, 123, 130, 143, 170, 174, 179, 185, 204, 225, 236, 256, 274, 282, 290, 302, 313, 336, 341, 367, 384, 398, 413, 437, 450, 460, 474, 482, 502, 529, 549, 573, 580, 618, 642, 677, 689, 701, 704, 746, 787, 810, 829, 830, 861, 869, 872, 874, 885, 890, 911, 927, 947, 972, 982, 984, 998, 1010, 1018, 1028, 1050, 1057, 1077, 1085, 1086, 1088, 1105, 1128, 1132, 1133, 1136, 1141, 1157, 1169, 1183, 1192, 1199, 1204, 1207, 1221, 1245, 1252, 1265, 1268, 1289, 1292, 1308, 1320, 1327, 1333, 1343, 1348, 1358, 1364, 1368, 1374, 1378, 1383, 1394, 1398, 1406, 1413, 1446, 1463, 1482, 1485, 1487, 1490, 1495, 1495, 1496, 1499, 1501, 1508, 1517, 1518, 1522, 1528, 1538, 1611, 1641, 2976, 2986, 3008, 3016, 3040, 3041, 3044, 3047, 3050, 3052, 3058, 3063, 3072, 3081, 3084, 3089, 3091, 3094, 3098, 3108, 3109, 3132, 3135, 3144, 3144, 3184, 3205, 3215, 3226, 3491
Zero-point energy: 297.5 kcal/mol
Entropy at 298.15 K (vibrations below 60 cm^-1 counted as 60): 656.6 J/(mol K)
Rotational constants (GHz): 0.364, 0.127, 0.125

**C[C@H]1NCC[C@H]2CCO[C@@H]21, C8H15NO**

Frequencies (harmonic, cm-1): 87, 140, 184, 221, 230, 265, 362, 390, 427, 445, 490, 532, 602, 681, 769, 840, 861, 886, 912, 935, 948, 995, 1007, 1018, 1077, 1094, 1113, 1138, 1150, 1166, 1176, 1192, 1211, 1221, 1246, 1274, 1301, 1307, 1319, 1347, 1362, 1373, 1381, 1394, 1410, 1418, 1435, 1481, 1489, 1502, 1503, 1507, 1516, 1534, 2941, 2941, 2964, 3005, 3036, 3040, 3044, 3055, 3085, 3087, 3091, 3110, 3117, 3136, 3535
Zero-point energy: 143.0 kcal/mol
Entropy at 298.15 K (vibrations below 60 cm^-1 counted as 60): 387.2 J/(mol K)
Rotational constants (GHz): 1.919, 1.324, 0.835